Conformers of C=C[C@H](N[Si](C)(C)C)C(=O)O (calculated, isolated molecules, atoms numbered as in the SMILES, hydrogens last, from a machine-learned potential, ±0.4 kJ/mol):

conformer: shape, relative energy (kJ/mol)
- 1: C1-C2-C3-N4 -13°; C2-C3-N4-Si5 109°; C3-N4-Si5-C6 61°; C2-C3-C9-O10 -46°; C3-C9-O11-H26 -2°, 0.00
- 2: C1-C2-C3-N4 -14°; C2-C3-N4-Si5 109°; C3-N4-Si5-C6 65°; C2-C3-C9-O10 -46°; C3-C9-O11-H26 -2°, 0.00
- 3: C1-C2-C3-N4 -3°; C2-C3-N4-Si5 145°; C3-N4-Si5-C6 173°; C2-C3-C9-O10 110°; C3-C9-O11-H26 177°, 1.07
- 4: C1-C2-C3-N4 6°; C2-C3-N4-Si5 90°; C3-N4-Si5-C6 -83°; C2-C3-C9-O10 112°; C3-C9-O11-H26 177°, 1.75
- 5: C1-C2-C3-N4 -128°; C2-C3-N4-Si5 97°; C3-N4-Si5-C6 -177°; C2-C3-C9-O10 105°; C3-C9-O11-H26 177°, 5.36